Calculated positions (Å) and forces (eV/Å, ±0.009), one bond to hydrogen stretched or pressed. Atoms in the order of the SMILES, hydrogens last

| molecule | bond | relaxed length (Å) | length (Å) | force on H, away from its neighbour (eV/Å) | energy above the relaxed shape (eV) |
| --- | --- | --- | --- | --- | --- |
| C=C[C@@H](O/C=C\CO)[N+](=O)[O-] | C3–H15 | 1.09 | 1.31 | -3.82 | 0.51 |
| CC(=C=O)[S@@](C)=O | C1–H9 | 1.09 | 0.96 | 6.45 | 0.37 |
| C=C[C@@H](OC)OC/C=C/[N+](=O)[O-] | C1–H13 | 1.08 | 1.40 | -4.82 | 1.05 |
| C#CC/N=C/C=C/N | C7–H14 | 1.09 | 1.30 | -4.13 | 0.54 |

C=C[C@@H](O/C=C\CO)[N+](=O)[O-]

20
positions, forces
C 2.34 -1.12 1.51 0.01 0.01 0.00
C 1.93 0.14 1.59 0.02 0.14 -0.12
C 1.04 0.77 0.56 1.27 2.57 -1.38
O 0.65 -0.13 -0.39 0.16 0.33 0.11
C 0.05 0.45 -1.49 -0.10 -0.04 -0.07
C -1.09 -0.03 -1.99 0.04 0.02 0.01
C -1.88 -1.14 -1.37 -0.01 0.01 -0.02
O -3.11 -0.64 -0.85 0.00 0.02 0.04
N -0.19 1.32 1.32 0.17 0.29 -0.08
O -1.23 0.70 1.26 0.02 -0.05 -0.02
O 0.00 2.34 1.96 -0.05 -0.08 0.01
H 2.98 -1.53 2.27 -0.02 0.00 -0.01
H 2.03 -1.76 0.69 0.01 0.00 0.00
H 2.22 0.80 2.40 0.00 0.00 0.01
H 1.56 1.86 0.06 -1.53 -3.17 1.49
H 0.59 1.29 -1.92 0.03 0.00 0.03
H -1.48 0.45 -2.88 0.01 -0.01 0.01
H -1.30 -1.63 -0.59 0.00 -0.01 0.01
H -2.15 -1.87 -2.12 0.00 0.00 0.01
H -2.89 -0.08 -0.11 -0.01 -0.02 -0.03

CC(=C=O)[S@@](C)=O

13
positions, forces
C -0.94 0.02 1.24 4.80 -2.88 -2.63
C -0.69 0.56 -0.14 0.06 -0.04 -0.03
C -1.20 1.67 -0.62 0.00 -0.03 0.03
O -1.64 2.66 -1.06 -0.01 0.03 -0.02
S 0.15 -0.42 -1.36 -0.01 -0.02 -0.01
C 1.72 -0.56 -0.49 0.00 -0.02 0.02
O -0.44 -1.78 -1.31 0.01 0.02 0.00
H -1.18 -1.04 1.16 0.08 -0.04 -0.04
H -1.68 0.47 1.66 -4.99 3.02 2.76
H -0.06 0.14 1.88 0.06 -0.06 -0.05
H 2.15 0.43 -0.37 0.00 0.01 0.00
H 1.55 -1.04 0.47 0.00 0.01 -0.02
H 2.36 -1.18 -1.11 -0.01 0.00 0.00

C=C[C@@H](OC)OC/C=C/[N+](=O)[O-]

23
positions, forces
C -1.76 -3.03 0.62 -3.73 -1.09 1.55
C -1.22 -1.87 0.98 -0.36 -0.08 0.16
C 0.14 -1.42 0.52 0.04 -0.02 -0.05
O 0.55 -1.97 -0.70 0.01 -0.02 -0.02
C -0.19 -1.52 -1.83 -0.02 0.01 0.02
O 0.11 -0.01 0.49 -0.02 -0.02 0.01
C 1.39 0.55 0.30 -0.01 0.01 0.01
C 1.28 2.03 0.23 0.02 -0.03 0.00
C 0.13 2.68 0.31 -0.06 0.01 -0.01
N 0.10 4.13 0.21 0.07 -0.01 0.00
O -1.01 4.65 0.27 -0.05 0.02 0.01
O 1.15 4.74 0.10 -0.01 -0.01 0.00
H -3.01 -3.44 1.11 4.29 1.38 -1.71
H -1.25 -3.69 -0.07 -0.23 -0.18 0.03
H -1.72 -1.21 1.68 0.01 0.02 0.01
H 0.91 -1.75 1.23 0.00 0.00 0.01
H 0.12 -2.14 -2.66 0.01 -0.01 -0.01
H -1.27 -1.63 -1.67 0.00 0.00 0.00
H 0.02 -0.47 -2.05 0.00 0.01 0.00
H 1.85 0.17 -0.61 0.00 0.00 -0.01
H 2.05 0.27 1.13 0.00 0.00 0.01
H 2.19 2.60 0.10 0.01 0.00 0.00
H -0.85 2.24 0.43 0.02 0.00 0.00

C#CC/N=C/C=C/N

16
positions, forces
C -4.01 0.93 0.61 -0.04 0.04 0.04
C -3.18 0.33 -0.02 0.03 -0.02 -0.02
C -2.17 -0.41 -0.78 0.00 -0.02 -0.02
N -0.91 0.31 -0.82 0.01 0.02 -0.01
C 0.09 -0.28 -0.26 -0.08 -0.02 -0.01
C 1.40 0.31 -0.23 -0.04 -0.25 0.13
C 2.42 -0.33 0.37 -0.50 -3.20 1.54
N 3.73 0.10 0.40 -0.04 -0.25 0.11
H -4.74 1.47 1.17 0.01 -0.01 -0.01
H -2.06 -1.42 -0.34 0.00 0.01 0.01
H -2.53 -0.54 -1.80 0.00 0.01 0.01
H -0.03 -1.26 0.21 0.02 0.01 0.00
H 1.53 1.28 -0.70 0.04 -0.02 0.02
H 2.22 -1.49 0.92 0.64 3.68 -1.76
H 3.89 1.07 0.19 -0.05 0.02 -0.01
H 4.30 -0.24 1.16 -0.01 0.01 -0.01